Bond lengths and angles (computed, gas phase, atoms numbered as in the SMILES, hydrogens last):

**O=C[C@H](/C=C/C(=O)O)[C@@H]1CO1**

bond	length (Å)
O1=C2	1.204
C2-C3	1.518
C3-C4	1.500
C4=C5	1.333
C5-C6	1.478
C6=O7	1.205
C6-O8	1.348
C3-C9	1.500
C9-C10	1.457
C10-O11	1.433
O11-C9	1.429

angle	value (degrees)
O1-C2-C3	123.8
C2-C3-C4	109.4
C2-C3-C9	111.3
C4-C3-C9	114.2
C3-C4-C5	125.1
C4-C5-C6	119.1
C5-C6-O7	125.9
C5-C6-O8	111.3
O7-C6-O8	122.8
C3-C9-C10	121.3
C3-C9-O11	115.4
C10-C9-O11	59.6
C9-C10-O11	59.3
C10-O11-C9	61.2

**CN(C)[C@H]1CC[C@@H](CC(F)(F)F)CC[C@H]1NC(=O)O**

bond	length (Å)
C1-N2	1.460
N2-C3	1.459
N2-C4	1.474
C4-C5	1.533
C5-C6	1.533
C6-C7	1.530
C7-C8	1.530
C8-C9	1.505
C9-F10	1.340
C9-F11	1.341
C9-F12	1.342
C7-C13	1.532
C13-C14	1.525
C14-C15	1.534
C15-N16	1.457
N16-C17	1.351
C17=O18	1.212
C17-O19	1.357
C15-C4	1.540

angle	value (degrees)
C1-N2-C3	108.1
C1-N2-C4	111.3
C3-N2-C4	112.7
N2-C4-C5	111.4
N2-C4-C15	109.1
C5-C4-C15	113.3
C4-C5-C6	113.2
C5-C6-C7	115.2
C6-C7-C8	113.7
C6-C7-C13	112.2
C8-C7-C13	107.4
C7-C8-C9	116.2
C8-C9-F10	112.3
C8-C9-F11	110.8

**F[C@H](Nc1nccc2c1CCCO2)c1cnc2cnccc2c1**

bond	length (Å)
F1-C2	1.400
C2-N3	1.413
N3-C4	1.396
C4:N5	1.325
N5:C6	1.340
C6:C7	1.377
C7:C8	1.397
C8:C9	1.390
C9-C10	1.505
C10-C11	1.524
C11-C12	1.511
C12-O13	1.428
C2-C14	1.505
C14:C15	1.422
C15:N16	1.310
N16:C17	1.363
C17:C18	1.418
C18:N19	1.312
N19:C20	1.361
C20:C21	1.370
C21:C22	1.413
C22:C23	1.416
C9:C4	1.407
C23:C14	1.367
O13-C8	1.353
C22:C17	1.408

angle	value (degrees)
F1-C2-N3	111.1
F1-C2-C14	108.5
N3-C2-C14	110.4
C2-N3-C4	120.8
N3-C4-N5	116.6
N3-C4-C9	118.6
N5-C4-C9	124.8
C4-N5-C6	117.0
N5-C6-C7	124.1
C6-C7-C8	117.8
C7-C8-C9	120.1
C7-C8-O13	116.7
C9-C8-O13	123.1
C8-C9-C10	121.3

**C=C(/C=C\OC)NC(C)=O**

bond	length (Å)
C1=C2	1.345
C2-C3	1.462
C3=C4	1.339
C4-O5	1.366
O5-C6	1.420
C2-N7	1.403
N7-C8	1.368
C8-C9	1.512
C8=O10	1.216

angle	value (degrees)
C1-C2-C3	119.8
C1-C2-N7	124.7
C3-C2-N7	115.6
C2-C3-C4	129.8
C3-C4-O5	124.1
C4-O5-C6	114.0
C2-N7-C8	127.6
N7-C8-C9	113.5
N7-C8-O10	124.3
C9-C8-O10	122.1